Proton affinities of COC(=O)c1cccnc1C(=O)OC (calculated, isolated molecules, 298.15 K, machine-learned potential, ±0.03 eV)

ion formed,atom,proton affinity (eV)
COC(=O)c1ccc[nH+]c1C(=O)OC,N,9.643
COC(=O)c1cccnc1C(=[OH+])OC,O,9.460